Calculated electron affinities of radicals (isolated molecules, 298.15 K, ±0.5 kcal/mol):

radical	anion	electron affinity (kcal/mol)
CO[C]1CC(C(N)=O)OC1=O	CO[C-]1CC(C(N)=O)OC1=O	39.1
COC1C[C](C(N)=O)OC1=O	COC1C[C-](C(N)=O)OC1=O	39.9
CCc1cccc([N]COC)c1	CCc1cccc([N-]COC)c1	42.9
CN([CH]C=O)C=Cc1ccc(Cl)cc1	CN(C=Cc1ccc(Cl)cc1)[CH-]C=O	43.5
[CH2]C(=O)Nc1cccc(SC)c1	[CH2-]C(=O)Nc1cccc(SC)c1	47.2
[CH2]S(=O)CC(C)=O	[CH2-]S(=O)CC(C)=O	48.0
C=C[CH]C(=O)c1cccc(C(N)=O)c1	C=C[CH-]C(=O)c1cccc(C(N)=O)c1	53.2
[CH2]C(=O)CS(C)=O	[CH2-]C(=O)CS(C)=O	56.5
O=C([CH]C(O)O)C[SiH3]	O=C([CH-]C(O)O)C[SiH3]	62.8
CSc1cccc([N]C(C)=O)c1	CSc1cccc([N-]C(C)=O)c1	64.2
O=C([CH][SiH3])CC(O)O	O=C([CH-][SiH3])CC(O)O	68.3
[O]C(O)CC(=O)C[SiH3]	O=C(C[SiH3])CC([O-])O	69.6
[O]B(O)C1CCCC(F)C1	[O-]B(O)C1CCCC(F)C1	72.8
[C]#Cc1cccc(C=CCOC)c1	[C-]#Cc1cccc(C=CCOC)c1	76.2
C=CCC(=O)c1cccc(C([NH])=O)c1	C=CCC(=O)c1cccc(C([NH-])=O)c1	77.5
COC1CC(C([NH])=O)OC1=O	COC1CC(C([NH-])=O)OC1=O	82.3
CC(C)(C)c1cc(C([O])=O)c(CO)o1	CC(C)(C)c1cc(C(=O)[O-])c(CO)o1	93.2